## Acidities of CCC1CCN(N)C(=O)C1 (calculated, isolated molecules, 298.15 K, ±2 kJ/mol)

{"ion_formed": "CCC1[CH-]C(=O)N(N)CC1", "atom": "C", "deprotonation_enthalpy_kj_per_mol": 1553.2}
{"ion_formed": "CCC1CCN([NH-])C(=O)C1", "atom": "N", "deprotonation_enthalpy_kj_per_mol": 1576.8}